Proton affinities (calculated, isolated molecules, 298.15 K, ±2 kJ/mol)

CC(C(=O)O)c1ccc(C#N)cc1

ion formed: atom; proton affinity (kJ/mol)
- CC(C(=O)O)c1ccc(C#[NH+])cc1: N; 820
- CC(C(O)=[OH+])c1ccc(C#N)cc1: O; 800

C=CCCC(CSC)S(C)(=O)=O

- C=CCCC(C[SH+]C)S(C)(=O)=O: S; 869
- C=CCCC(CSC)S(C)(=O)=[OH+]: O; 864

O=[N+]([O-])c1ccc(C(F)(F)F)nc1

- O=[N+]([O-])c1ccc(C(F)(F)F)[nH+]c1: N; 833

CN(C)CCCCCS

- C[NH+](C)CCCCCS: N; 993
- CN(C)CCCCC[SH2+]: S; 845